# Bond strengths, calculated (gas phase, 298.15 K, machine-learned potential, ±2 kJ/mol)

## N#CCC1CN1[N+](=O)[O-]

bond: radicals formed, bond dissociation enthalpy (kJ/mol)
N-N: N#CCC1C[N]1 + O=[N+][O-], 172
C-C: [CH2]C#N + O=[N+]([O-])N1[CH]C1, 375
C-H: N#C[CH]C1CN1[N+](=O)[O-] + hydrogen atom ([H]), 388
C-H: N#CC[C]1CN1[N+](=O)[O-] + hydrogen atom ([H]), 447
C-H: N#CCC1[CH]N1[N+](=O)[O-] + hydrogen atom ([H]), 451
C-C: [C]#N + [CH2]C1CN1[N+](=O)[O-], 489

## COCCC(=O)NCCN

C-C: [CH2]NC(=O)CCOC + [CH2]N, 319
C-C: [CH2]OC + [CH2]C(=O)NCCN, 351
C-O: methyl radical ([CH3]) + NCCNC(=O)CC[O], 355
C-O: methoxy radical (C[O]) + [CH2]CC(=O)NCCN, 363
C-N: [CH2]CNC(=O)CCOC + amino radical ([NH2]), 364
C-C: [CH2]COC + NCCN[C]=O, 372
C-H: COCCC(=O)NC[CH]N + hydrogen atom ([H]), 379
C-H: COCCC(=O)N[CH]CN + hydrogen atom ([H]), 383
C-H: CO[CH]CC(=O)NCCN + hydrogen atom ([H]), 398
C-H: COC[CH]C(=O)NCCN + hydrogen atom ([H]), 404
C-H: [CH2]OCCC(=O)NCCN + hydrogen atom ([H]), 406
C-N: COCC[C]=O + [NH]CCN, 411
C-N: COCCC([NH])=O + [CH2]CN, 412
N-H: COCCC(=O)NCC[NH] + hydrogen atom ([H]), 420
N-H: COCCC(=O)[N]CCN + hydrogen atom ([H]), 457

## CC(CCC(F)(F)F)[N+](=O)[O-]

C-N: C[CH]CCC(F)(F)F + O=[N+][O-], 259
C-C: C[CH][N+](=O)[O-] + [CH2]CC(F)(F)F, 363
C-C: methyl radical ([CH3]) + O=[N+]([O-])[CH]CCC(F)(F)F, 371
C-C: [CH2]C(C)[N+](=O)[O-] + [CH2]C(F)(F)F, 392
C-H: C[C](CCC(F)(F)F)[N+](=O)[O-] + hydrogen atom ([H]), 394
C-H: CC([CH]CC(F)(F)F)[N+](=O)[O-] + hydrogen atom ([H]), 420
C-C: [CH2]CC(C)[N+](=O)[O-] + F[C](F)F, 422
C-H: CC(C[CH]C(F)(F)F)[N+](=O)[O-] + hydrogen atom ([H]), 428
C-H: [CH2]C(CCC(F)(F)F)[N+](=O)[O-] + hydrogen atom ([H]), 432
C-F: CC(CC[C](F)F)[N+](=O)[O-] + fluorine atom ([F]), 534

## NC(=O)CC(=O)c1cccc(C=O)c1

C-C: N[C]=O + [CH2]C(=O)c1cccc(C=O)c1, 343
C-C: [CH2]C(N)=O + O=[C]c1cccc(C=O)c1, 343
C-H: NC(=O)CC(=O)c1cccc([C]=O)c1 + hydrogen atom ([H]), 383
C-H: NC(=O)[CH]C(=O)c1cccc(C=O)c1 + hydrogen atom ([H]), 383
C-C: NC(=O)CC(=O)c1c[c]ccc1 + formyl radical ([CH]=O), 413
C-C: NC(=O)C[C]=O + O=Cc1c[c]ccc1, 415
C-N: amino radical ([NH2]) + O=[C]CC(=O)c1cccc(C=O)c1, 424
C-H: NC(=O)CC(=O)c1[c]ccc(C=O)c1 + hydrogen atom ([H]), 471
C-H: NC(=O)CC(=O)c1c[c]cc(C=O)c1 + hydrogen atom ([H]), 473
C-H: NC(=O)CC(=O)c1[c]c(C=O)ccc1 + hydrogen atom ([H]), 473
N-H: [NH]C(=O)CC(=O)c1cccc(C=O)c1 + hydrogen atom ([H]), 478
C-H: NC(=O)CC(=O)c1cc[c]c(C=O)c1 + hydrogen atom ([H]), 478